**Calculated reaction energies (gas phase, 298.15 K, machine-learned potential, ±4 kJ/mol)**

reaction: type; reaction enthalpy (kJ/mol)
- CSc1cccc(S(=O)(=O)NCS)c1 + ClCl = CSc1cc(Cl)cc(S(=O)(=O)NCS)c1 + Cl: chlorination of the aromatic ring; -118
- CSc1cccc(S(=O)(=O)NCS)c1 + ClCl = CSc1cccc(S(=O)(=O)NC(S)Cl)c1 + Cl: chlorination of a saturated carbon; -119
- CSc1cccc(S(=O)(=O)NCS)c1 + ClCl = CSc1ccc(Cl)c(S(=O)(=O)NCS)c1 + Cl: chlorination of the aromatic ring; -111
- CSc1cccc(S(=O)(=O)NCS)c1 + ClCl = O=S(=O)(NCS)c1cccc(SCCl)c1 + Cl: chlorination of a saturated carbon; -109
- CSc1cccc(S(=O)(=O)NCS)c1 + O[N+](=O)[O-] = CSc1ccc([N+](=O)[O-])c(S(=O)(=O)NCS)c1 + O: nitration of the aromatic ring with nitric acid; -109
- CSc1cccc(S(=O)(=O)NCS)c1 + OO = CS(=O)c1cccc(S(=O)(=O)NCS)c1 + O: oxidation of the sulfur atom with hydrogen peroxide; -208
- CSc1cccc(S(=O)(=O)NCS)c1 + O[N+](=O)[O-] = CSc1cccc(S(=O)(=O)NCS)c1[N+](=O)[O-] + O: nitration of the aromatic ring with nitric acid; -95